Computed acidities of CC(C)CS(=O)(=O)NCC=O (isolated molecules, 298.15 K, ±0.5 kcal/mol)

ion formed                atom  deprotonation enthalpy (kcal/mol)
CC(C)CS(=O)(=O)[N-]CC=O   N     338.5
CC(C)CS(=O)(=O)N[CH-]C=O  C     339.5
CC(C)[CH-]S(=O)(=O)NCC=O  C     361.0